Relaxed molecules: calculated positions (Å); atoms in the order of the SMILES, hydrogens last

CSCCCC(F)F:

C1: at (-1.433, 2.315, 0.179)
S2: at (0.327, 2.195, 0.540)
C3: at (0.351, 0.611, 1.411)
C4: at (0.012, -0.605, 0.558)
C5: at (0.994, -0.808, -0.586)
C6: at (0.654, -1.990, -1.447)
F7: at (-0.596, -1.854, -1.973)
F8: at (0.644, -3.137, -0.712)
H9: at (-1.752, 1.556, -0.532)
H10: at (-1.597, 3.296, -0.259)
H11: at (-2.016, 2.235, 1.094)
H12: at (-0.330, 0.680, 2.260)
H13: at (1.362, 0.527, 1.811)
H14: at (-0.998, -0.508, 0.158)
H15: at (0.010, -1.487, 1.201)
H16: at (2.004, -0.961, -0.202)
H17: at (1.019, 0.075, -1.224)
H18: at (1.343, -2.138, -2.277)

Bonds of each atom but hydrogen, with their lengths:
C1: S2 1.801, H9 1.088, H10 1.087, H11 1.088
S2: C1 1.801, C3 1.808
C3: S2 1.808, C4 1.524, H12 1.091, H13 1.090
C4: C3 1.524, C5 1.521, H14 1.091, H15 1.092
C5: C4 1.521, C6 1.501, H16 1.091, H17 1.090
C6: C5 1.501, F7 1.363, F8 1.362, H18 1.089
F7: C6 1.363
F8: C6 1.362

C[S@@](=O)c1cc(=O)[nH]c(=O)[nH]1:

C1: at (-1.277, 2.343, -0.013)
S2: at (-0.825, 1.380, 1.439)
O3: at (-2.051, 0.676, 1.883)
C4: at (0.104, 0.131, 0.527)
C5: at (1.371, 0.284, 0.104)
C6: at (1.998, -0.813, -0.621)
O7: at (3.122, -0.808, -1.074)
N8: at (1.175, -1.934, -0.768)
C9: at (-0.116, -2.115, -0.312)
O10: at (-0.744, -3.134, -0.465)
N11: at (-0.624, -1.001, 0.333)
H12: at (-1.930, 3.137, 0.342)
H13: at (-0.373, 2.757, -0.455)
H14: at (-1.803, 1.696, -0.712)
H15: at (1.940, 1.181, 0.283)
H16: at (1.578, -2.724, -1.248)
H17: at (-1.544, -1.053, 0.755)

Bonds of each atom but hydrogen, with their lengths:
C1: S2 1.800, H12 1.088, H13 1.088, H14 1.088
S2: C1 1.800, O3 1.482, C4 1.804
O3: S2 1.482
C4: S2 1.804, C5 1.344, N11 1.360
C5: C4 1.344, C6 1.457, H15 1.077
C6: C5 1.457, O7 1.212, N8 1.398
O7: C6 1.212
N8: C6 1.398, C9 1.381, H16 1.008
C9: N8 1.381, O10 1.207, N11 1.384
O10: C9 1.207
N11: C4 1.360, C9 1.384, H17 1.014

Double bonds: S2=O3, C6=O7, C9=O10
Aromatic bonds: C4:C5, C4:N11, C5:C6, C6:N8, N8:C9, C9:N11